**Bond lengths and angles (calculated, gas phase, atoms numbered as in the SMILES, hydrogens last)**

**C=CC=C=CCC(F)F**

| bond | length (Å) |
| --- | --- |
| C1=C2 | 1.337 |
| C2-C3 | 1.459 |
| C3=C4 | 1.315 |
| C4=C5 | 1.306 |
| C5-C6 | 1.504 |
| C6-C7 | 1.508 |
| C7-F8 | 1.362 |
| C7-F9 | 1.357 |
| C1-H10 | 1.079 |
| C1-H11 | 1.082 |
| C2-H12 | 1.083 |
| C3-H13 | 1.085 |
| C5-H14 | 1.084 |
| C6-H15 | 1.089 |
| C6-H16 | 1.092 |
| C7-H17 | 1.089 |

| angle | value (degrees) |
| --- | --- |
| C1-C2-C3 | 123.0 |
| C2-C3-C4 | 123.6 |
| C3-C4-C5 | 179.5 |
| C4-C5-C6 | 123.3 |
| C5-C6-C7 | 112.3 |
| C6-C7-F8 | 110.1 |
| C6-C7-F9 | 110.8 |
| F8-C7-F9 | 106.9 |

**CO[C@H](NC(=O)c1ccccc1)c1ccccc1**

| bond | length (Å) |
| --- | --- |
| C1-O2 | 1.417 |
| O2-C3 | 1.402 |
| C3-N4 | 1.446 |
| N4-C5 | 1.363 |
| C5=O6 | 1.220 |
| C5-C7 | 1.497 |
| C7:C8 | 1.394 |
| C8:C9 | 1.388 |
| C9:C10 | 1.392 |
| C10:C11 | 1.390 |
| C11:C12 | 1.390 |
| C3-C13 | 1.511 |
| C13:C14 | 1.391 |
| C14:C15 | 1.393 |
| C15:C16 | 1.389 |
| C16:C17 | 1.392 |
| C17:C18 | 1.388 |
| C12:C7 | 1.395 |
| C18:C13 | 1.395 |
| C1-H19 | 1.092 |
| C1-H20 | 1.091 |
| C1-H21 | 1.085 |
| C3-H22 | 1.094 |
| N4-H23 | 1.005 |
| C8-H24 | 1.080 |
| C9-H25 | 1.081 |
| C10-H26 | 1.081 |
| C11-H27 | 1.081 |
| C12-H28 | 1.082 |
| C14-H29 | 1.079 |
| C15-H30 | 1.081 |
| C16-H31 | 1.081 |
| C17-H32 | 1.081 |
| C18-H33 | 1.083 |

| angle | value (degrees) |
| --- | --- |
| C1-O2-C3 | 112.9 |
| O2-C3-N4 | 112.1 |
| O2-C3-C13 | 108.7 |
| N4-C3-C13 | 109.8 |
| C3-N4-C5 | 123.1 |
| N4-C5-O6 | 122.8 |
| N4-C5-C7 | 115.6 |
| O6-C5-C7 | 121.7 |
| C5-C7-C8 | 117.3 |
| C5-C7-C12 | 123.1 |
| C8-C7-C12 | 119.6 |
| C7-C8-C9 | 120.2 |
| C8-C9-C10 | 120.1 |
| C9-C10-C11 | 119.9 |

**Cc1cncc(NC[C@]2(/C(=N/O)C(=O)O)CCCNCC2)c1N**

| bond | length (Å) |
| --- | --- |
| C1-C2 | 1.499 |
| C2:C3 | 1.391 |
| C3:N4 | 1.335 |
| N4:C5 | 1.335 |
| C5:C6 | 1.388 |
| C6-N7 | 1.422 |
| N7-C8 | 1.467 |
| C8-C9 | 1.539 |
| C9-C10 | 1.528 |
| C10=N11 | 1.279 |
| N11-O12 | 1.399 |
| C10-C13 | 1.510 |
| C13=O14 | 1.202 |
| C13-O15 | 1.338 |
| C9-C16 | 1.547 |
| C16-C17 | 1.527 |
| C17-C18 | 1.520 |
| C18-N19 | 1.458 |
| N19-C20 | 1.460 |
| C20-C21 | 1.526 |
| C6:C22 | 1.401 |
| C22-N23 | 1.385 |
| C22:C2 | 1.398 |
| C21-C9 | 1.544 |
| C1-H24 | 1.091 |
| C1-H25 | 1.093 |
| C1-H26 | 1.088 |
| C3-H27 | 1.084 |
| C5-H28 | 1.085 |
| N7-H29 | 1.012 |
| C8-H30 | 1.092 |
| C8-H31 | 1.094 |
| O12-H32 | 0.960 |
| O15-H33 | 0.966 |
| C16-H34 | 1.094 |
| C16-H35 | 1.092 |
| C17-H36 | 1.091 |
| C17-H37 | 1.092 |
| C18-H38 | 1.101 |
| C18-H39 | 1.090 |
| N19-H40 | 1.009 |
| C20-H41 | 1.090 |
| C20-H42 | 1.098 |
| C21-H43 | 1.093 |
| C21-H44 | 1.087 |
| N23-H45 | 1.010 |
| N23-H46 | 1.006 |

| angle | value (degrees) |
| --- | --- |
| C1-C2-C3 | 121.7 |
| C1-C2-C22 | 120.7 |
| C3-C2-C22 | 117.6 |
| C2-C3-N4 | 125.1 |
| C3-N4-C5 | 116.2 |
| N4-C5-C6 | 124.3 |
| C5-C6-N7 | 123.1 |
| C5-C6-C22 | 118.4 |
| N7-C6-C22 | 118.5 |
| C6-N7-C8 | 112.4 |
| N7-C8-C9 | 112.5 |
| C8-C9-C10 | 108.6 |
| C8-C9-C16 | 105.9 |
| C8-C9-C21 | 107.9 |

**CCO[C@](C)(CCNO)c1nnn[nH]1**

| bond | length (Å) |
| --- | --- |
| C1-C2 | 1.511 |
| C2-O3 | 1.435 |
| O3-C4 | 1.434 |
| C4-C5 | 1.523 |
| C4-C6 | 1.537 |
| C6-C7 | 1.525 |
| C7-N8 | 1.458 |
| N8-O9 | 1.443 |
| C4-C10 | 1.506 |
| C10:N11 | 1.316 |
| N11:N12 | 1.361 |
| N12:N13 | 1.290 |
| N13:N14 | 1.341 |
| N14:C10 | 1.341 |
| C1-H15 | 1.090 |
| C1-H16 | 1.088 |
| C1-H17 | 1.088 |
| C2-H18 | 1.091 |
| C2-H19 | 1.092 |
| C5-H20 | 1.087 |
| C5-H21 | 1.089 |
| C5-H22 | 1.087 |
| C6-H23 | 1.091 |
| C6-H24 | 1.092 |
| C7-H25 | 1.095 |
| C7-H26 | 1.092 |
| N8-H27 | 1.013 |
| O9-H28 | 0.969 |
| N14-H29 | 1.016 |

| angle | value (degrees) |
| --- | --- |
| C1-C2-O3 | 110.4 |
| C2-O3-C4 | 116.2 |
| O3-C4-C5 | 110.8 |
| O3-C4-C6 | 106.8 |
| O3-C4-C10 | 109.4 |
| C5-C4-C6 | 108.3 |
| C5-C4-C10 | 109.7 |
| C6-C4-C10 | 111.7 |
| C4-C6-C7 | 120.3 |
| C6-C7-N8 | 113.5 |
| C7-N8-O9 | 109.4 |
| C4-C10-N11 | 127.0 |
| C4-C10-N14 | 124.9 |
| N11-C10-N14 | 108.1 |

**NCc1cc(C(=O)O)[nH]n1**

| bond | length (Å) |
| --- | --- |
| N1-C2 | 1.462 |
| C2-C3 | 1.494 |
| C3:C4 | 1.407 |
| C4:C5 | 1.380 |
| C5-C6 | 1.461 |
| C6=O7 | 1.207 |
| C6-O8 | 1.342 |
| C5:N9 | 1.352 |
| N9:N10 | 1.334 |
| N10:C3 | 1.336 |
| N1-H11 | 1.012 |
| N1-H12 | 1.011 |
| C2-H13 | 1.091 |
| C2-H14 | 1.093 |
| C4-H15 | 1.074 |
| O8-H16 | 0.965 |
| N9-H17 | 1.005 |

| angle | value (degrees) |
| --- | --- |
| N1-C2-C3 | 110.0 |
| C2-C3-C4 | 128.2 |
| C2-C3-N10 | 120.5 |
| C4-C3-N10 | 111.3 |
| C3-C4-C5 | 104.4 |
| C4-C5-C6 | 134.0 |
| C4-C5-N9 | 106.7 |
| C6-C5-N9 | 119.4 |
| C5-C6-O7 | 123.7 |
| C5-C6-O8 | 112.6 |
| O7-C6-O8 | 123.7 |
| C5-N9-N10 | 112.7 |
| N9-N10-C3 | 104.9 |